Bond strengths, calculated (gas phase, 298.15 K, ±2 kJ/mol)

O=C(O)CCCCO:

| bond | radicals formed | bond dissociation enthalpy (kJ/mol) |
| --- | --- | --- |
| C-C | [CH2]C(=O)O + [CH2]CCO | 369 |
| C-C | [CH2]CCC(=O)O + [CH2]O | 370 |
| C-C | [CH2]CC(=O)O + [CH2]CO | 383 |
| C-H | O=C(O)CCC[CH]O + [H] | 395 |
| C-C | O=[C]O + [CH2]CCCO | 399 |
| C-H | O=C(O)[CH]CCCO + [H] | 400 |
| C-O | [CH2]CCCC(=O)O + [OH] | 402 |
| C-H | O=C(O)C[CH]CCO + [H] | 413 |
| C-H | O=C(O)CC[CH]CO + [H] | 419 |
| O-H | [O]CCCCC(=O)O + [H] | 445 |
| C-O | O=[C]CCCCO + [OH] | 463 |
| O-H | [O]C(=O)CCCCO + [H] | 463 |

Clc1ccncn1:

| bond | radicals formed | bond dissociation enthalpy (kJ/mol) |
| --- | --- | --- |
| C-Cl | [Cl] + [c]1ccncn1 | 385 |
| C-H | Clc1c[c]ncn1 + [H] | 450 |
| C-H | Clc1ccn[c]n1 + [H] | 458 |
| C-H | Clc1[c]cncn1 + [H] | 484 |

C=Cc1cccc(OCC(=O)O)c1:

| bond | radicals formed | bond dissociation enthalpy (kJ/mol) |
| --- | --- | --- |
| C-O | C=Cc1cccc([O])c1 + [CH2]C(=O)O | 249 |
| C-C | [CH2]Oc1cccc(C=C)c1 + O=[C]O | 363 |
| C-H | C=Cc1cccc(O[CH]C(=O)O)c1 + [H] | 372 |
| C-O | C=Cc1c[c]ccc1 + [O]CC(=O)O | 424 |
| C-H | C=[C]c1cccc(OCC(=O)O)c1 + [H] | 432 |
| C-O | C=Cc1cccc(OC[C]=O)c1 + [OH] | 454 |
| O-H | C=Cc1cccc(OCC([O])=O)c1 + [H] | 462 |
| C-H | [CH]=Cc1cccc(OCC(=O)O)c1 + [H] | 463 |
| C-H | C=Cc1[c]c(OCC(=O)O)ccc1 + [H] | 467 |
| C-H | C=Cc1cc[c]c(OCC(=O)O)c1 + [H] | 471 |
| C-H | C=Cc1c[c]cc(OCC(=O)O)c1 + [H] | 473 |
| C-H | C=Cc1[c]ccc(OCC(=O)O)c1 + [H] | 475 |
| C-C | [CH]=C + O=C(O)COc1c[c]ccc1 | 485 |

C=Cc1cccc(NC(C)=O)n1:

| bond | radicals formed | bond dissociation enthalpy (kJ/mol) |
| --- | --- | --- |
| C-N | C=Cc1cccc([NH])n1 + C[C]=O | 366 |
| C-C | C=Cc1cccc(N[C]=O)n1 + [CH3] | 370 |
| C-H | [CH2]C(=O)Nc1cccc(C=C)n1 + [H] | 410 |
| N-H | C=Cc1cccc([N]C(C)=O)n1 + [H] | 438 |
| C-H | C=[C]c1cccc(NC(C)=O)n1 + [H] | 445 |
| C-N | C=Cc1ccc[c]n1 + CC([NH])=O | 462 |
| C-H | [CH]=Cc1cccc(NC(C)=O)n1 + [H] | 467 |
| C-H | C=Cc1c[c]cc(NC(C)=O)n1 + [H] | 470 |
| C-C | [CH]=C + CC(=O)Nc1ccc[c]n1 | 473 |
| C-H | C=Cc1[c]ccc(NC(C)=O)n1 + [H] | 477 |
| C-H | C=Cc1cc[c]c(NC(C)=O)n1 + [H] | 479 |

O=C(CB(O)O)CC(O)c1ccncc1:

| bond | radicals formed | bond dissociation enthalpy (kJ/mol) |
| --- | --- | --- |
| C-C | [CH2]C(=O)CB(O)O + O[CH]c1ccncc1 | 292 |
| C-C | O=[C]CC(O)c1ccncc1 + [CH2]B(O)O | 355 |
| C-H | O=C(CB(O)O)C[C](O)c1ccncc1 + [H] | 355 |
| C-O | O=C(C[CH]c1ccncc1)CB(O)O + [OH] | 356 |
| C-C | O=[C]CB(O)O + [CH2]C(O)c1ccncc1 | 366 |
| C-H | O=C([CH]B(O)O)CC(O)c1ccncc1 + [H] | 387 |
| C-H | O=C([CH]C(O)c1ccncc1)CB(O)O + [H] | 393 |
| C-C | O=C(C[CH]O)CB(O)O + [c]1ccncc1 | 417 |
| C-B | [CH2]C(=O)CC(O)c1ccncc1 + O[B]O | 424 |
| O-H | [O]C(CC(=O)CB(O)O)c1ccncc1 + [H] | 452 |
| C-H | O=C(CB(O)O)CC(O)c1c[c]ncc1 + [H] | 455 |
| C-H | O=C(CB(O)O)CC(O)c1[c]cncc1 + [H] | 480 |
| O-H | [O]B(O)CC(=O)CC(O)c1ccncc1 + [H] | 489 |
| B-O | O=C(C[B]O)CC(O)c1ccncc1 + [OH] | 643 |

O=Cc1ccc(O)cc1:

| bond | radicals formed | bond dissociation enthalpy (kJ/mol) |
| --- | --- | --- |
| O-H | [O]c1ccc(C=O)cc1 + [H] | 373 |
| C-H | O=[C]c1ccc(O)cc1 + [H] | 380 |
| C-C | [CH]=O + Oc1cc[c]cc1 | 423 |
| C-O | O=Cc1cc[c]cc1 + [OH] | 471 |
| C-H | O=Cc1c[c]c(O)cc1 + [H] | 474 |
| C-H | O=Cc1[c]cc(O)cc1 + [H] | 474 |

CCC(=O)C(=O)F:

| bond | radicals formed | bond dissociation enthalpy (kJ/mol) |
| --- | --- | --- |
| C-C | CC[C]=O + O=[C]F | 339 |
| C-C | [CH3] + [CH2]C(=O)C(=O)F | 349 |
| C-C | [CH2]C + O=[C]C(=O)F | 363 |
| C-H | C[CH]C(=O)C(=O)F + [H] | 373 |
| C-H | [CH2]CC(=O)C(=O)F + [H] | 427 |
| C-F | CCC(=O)[C]=O + [F] | 486 |